Calculated bond dissociation enthalpies (isolated molecules, 298.15 K, some bonds left out, ±2 kJ/mol)

**Nc1ccc(CC(C(=O)O)C(F)(F)F)cc1**

bond: radicals formed | bond dissociation enthalpy (kJ/mol)
- C-N: amino radical, [NH2] + O=C(O)C(Cc1cc[c]cc1)C(F)(F)F | 437
- C-C: Nc1cc[c]cc1 + [CH2]C(C(=O)O)C(F)(F)F | 443
- C-C: [CH2]c1ccc(N)cc1 + O=C(O)[CH]C(F)(F)F | 322
- C-C: Nc1ccc(C[CH]C(F)(F)F)cc1 + O=[C]O | 377
- C-O: Nc1ccc(CC([C]=O)C(F)(F)F)cc1 + hydroxyl radical, [OH] | 459
- C-C: Nc1ccc(C[CH]C(=O)O)cc1 + F[C](F)F | 377
- C-F: Nc1ccc(CC([C](F)F)C(=O)O)cc1 + fluorine atom, [F] | 530
- N-H: [NH]c1ccc(CC(C(=O)O)C(F)(F)F)cc1 + hydrogen atom, [H] | 381
- C-H: Nc1[c]cc(CC(C(=O)O)C(F)(F)F)cc1 + hydrogen atom, [H] | 474
- C-H: Nc1c[c]c(CC(C(=O)O)C(F)(F)F)cc1 + hydrogen atom, [H] | 470
- C-H: Nc1ccc([CH]C(C(=O)O)C(F)(F)F)cc1 + hydrogen atom, [H] | 383
- C-H: Nc1ccc(C[C](C(=O)O)C(F)(F)F)cc1 + hydrogen atom, [H] | 405
- O-H: Nc1ccc(CC(C([O])=O)C(F)(F)F)cc1 + hydrogen atom, [H] | 463

**O=Cc1nc[nH]n1**

- C-C: formyl radical, [CH]=O + [c]1nc[nH]n1 | 426
- C-H: O=[C]c1nc[nH]n1 + hydrogen atom, [H] | 385
- C-H: O=Cc1n[c][nH]n1 + hydrogen atom, [H] | 496
- N-H: O=CC1=N[N]C=N1 + hydrogen atom, [H] | 463

**N#CN(N)c1ncn[nH]1**

- C-N: [C]#N + N[N]c1ncn[nH]1 | 336
- N-N: N#C[N]c1ncn[nH]1 + amino radical, [NH2] | 206
- C-N: N#C[N]N + [c]1ncn[nH]1 | 345
- N-H: N#CN([NH])c1ncn[nH]1 + hydrogen atom, [H] | 363
- C-H: N#CN(N)c1n[c]n[nH]1 + hydrogen atom, [H] | 499
- N-H: N#CN(N)C1=NC=N[N]1 + hydrogen atom, [H] | 416

**C=Cc1cccc(NC(=O)C[N+](=O)[O-])c1**

- C-C: vinyl radical, [CH]=C + O=C(C[N+](=O)[O-])Nc1c[c]ccc1 | 486
- C-N: C=Cc1c[c]ccc1 + [NH]C(=O)C[N+](=O)[O-] | 474
- C-N: C=Cc1cccc([NH])c1 + O=[C]C[N+](=O)[O-] | 364
- C-C: C=Cc1cccc(N[C]=O)c1 + [CH2][N+](=O)[O-] | 356
- C-H: [CH]=Cc1cccc(NC(=O)C[N+](=O)[O-])c1 + hydrogen atom, [H] | 469
- C-H: C=[C]c1cccc(NC(=O)C[N+](=O)[O-])c1 + hydrogen atom, [H] | 434
- C-H: C=Cc1[c]ccc(NC(=O)C[N+](=O)[O-])c1 + hydrogen atom, [H] | 474
- C-H: C=Cc1c[c]cc(NC(=O)C[N+](=O)[O-])c1 + hydrogen atom, [H] | 473
- C-H: C=Cc1cc[c]c(NC(=O)C[N+](=O)[O-])c1 + hydrogen atom, [H] | 476
- N-H: C=Cc1cccc([N]C(=O)C[N+](=O)[O-])c1 + hydrogen atom, [H] | 408
- C-H: C=Cc1cccc(NC(=O)[CH][N+](=O)[O-])c1 + hydrogen atom, [H] | 398
- C-H: C=Cc1[c]c(NC(=O)C[N+](=O)[O-])ccc1 + hydrogen atom, [H] | 472
- C-N: [CH2]C(=O)Nc1cccc(C=C)c1 + O=[N+][O-] | 229

**CC(=O)CCCOC(C)=O**

- C-C: methyl radical, [CH3] + CC(=O)OCCC[C]=O | 360
- C-C: acetyl radical, C[C]=O + [CH2]CCOC(C)=O | 358
- C-C: [CH2]C(C)=O + [CH2]COC(C)=O | 363
- C-C: [CH2]CC(C)=O + [CH2]OC(C)=O | 381
- C-O: [CH2]CCC(C)=O + CC([O])=O | 380
- C-O: CC(=O)CCC[O] + acetyl radical, C[C]=O | 420
- C-C: CC(=O)CCCO[C]=O + methyl radical, [CH3] | 394
- C-H: [CH2]C(=O)CCCOC(C)=O + hydrogen atom, [H] | 409
- C-H: CC(=O)[CH]CCOC(C)=O + hydrogen atom, [H] | 386
- C-H: CC(=O)C[CH]COC(C)=O + hydrogen atom, [H] | 421
- C-H: CC(=O)CC[CH]OC(C)=O + hydrogen atom, [H] | 417
- C-H: [CH2]C(=O)OCCCC(C)=O + hydrogen atom, [H] | 420

**CC(CS)C(=O)O**

- C-C: methyl radical, [CH3] + O=C(O)[CH]CS | 348
- C-C: C[CH]C(=O)O + [CH2]S | 317
- C-S: [CH2]C(C)C(=O)O + sulfanyl radical, [SH] | 315
- C-C: C[CH]CS + O=[C]O | 376
- C-O: CC([C]=O)CS + hydroxyl radical, [OH] | 457
- C-H: [CH2]C(CS)C(=O)O + hydrogen atom, [H] | 425
- C-H: C[C](CS)C(=O)O + hydrogen atom, [H] | 372
- C-H: CC([CH]S)C(=O)O + hydrogen atom, [H] | 393
- S-H: CC(C[S])C(=O)O + hydrogen atom, [H] | 365
- O-H: CC(CS)C([O])=O + hydrogen atom, [H] | 458

**N#CCC(=O)Oc1ccccc1**

- C-C: [C]#N + [CH2]C(=O)Oc1ccccc1 | 471
- C-O: N#CC[C]=O + phenoxy radical, [O]c1ccccc1 | 321
- C-O: N#CCC([O])=O + phenyl radical, [c]1ccccc1 | 428
- C-H: N#C[CH]C(=O)Oc1ccccc1 + hydrogen atom, [H] | 380
- C-H: N#CCC(=O)Oc1[c]cccc1 + hydrogen atom, [H] | 477
- C-H: N#CCC(=O)Oc1c[c]ccc1 + hydrogen atom, [H] | 473
- C-H: N#CCC(=O)Oc1cc[c]cc1 + hydrogen atom, [H] | 475

**O=CCNC(=O)C(Cl)CCO**

- C-C: formyl radical, [CH]=O + [CH2]NC(=O)C(Cl)CCO | 329
- C-N: [CH2]C=O + [NH]C(=O)C(Cl)CCO | 382
- C-N: [NH]CC=O + O=[C]C(Cl)CCO | 421
- C-C: O=[C]NCC=O + OCC[CH]Cl | 360
- C-Cl: O=CCNC(=O)[CH]CCO + chlorine atom, [Cl] | 331
- C-C: O=CCNC(=O)[CH]Cl + [CH2]CO | 353
- C-C: [CH2]C(Cl)C(=O)NCC=O + [CH2]O | 370
- C-O: [CH2]CC(Cl)C(=O)NCC=O + hydroxyl radical, [OH] | 396
- C-H: O=[C]CNC(=O)C(Cl)CCO + hydrogen atom, [H] | 380
- C-H: O=C[CH]NC(=O)C(Cl)CCO + hydrogen atom, [H] | 338
- N-H: O=CC[N]C(=O)C(Cl)CCO + hydrogen atom, [H] | 471
- C-H: O=CCNC(=O)[C](Cl)CCO + hydrogen atom, [H] | 371
- C-H: O=CCNC(=O)C(Cl)[CH]CO + hydrogen atom, [H] | 412
- C-H: O=CCNC(=O)C(Cl)C[CH]O + hydrogen atom, [H] | 390
- O-H: [O]CCC(Cl)C(=O)NCC=O + hydrogen atom, [H] | 441